Reaction thermochemistry, computed (isolated molecules, 298.15 K, ±0.5 kcal/mol)

reaction: reaction enthalpy (kcal/mol) | Gibbs energy of reaction (kcal/mol)
- CC(F)C(=O)O + C -> CC + O=C(O)CF: 7.2 | 6.1
- CC(F)C(=O)O -> CCF + O=C=O: -8.6 | -19.2
- CC(F)C(=O)O + ClCl -> O=C(O)C(F)CCl + Cl: -25.1 | -24.5
- CC(F)C(=O)O + ClCl -> CC(F)(Cl)C(=O)O + Cl: -28.6 | -27.9
- CC(F)C(=O)O + CN -> CNC(=O)C(C)F + O: -11.3 | -10.9
- CC(F)C(=O)O + CO -> COC(=O)C(C)F + O: -5.1 | -4.1
- C=Cn1cncn1 + Cl -> CC(Cl)n1cncn1: -14.0 | -3.6
- C=Cn1cncn1 + Br -> CC(Br)n1cncn1: -15.7 | -5.3
- C=Cn1cncn1 + ClCl -> C=Cn1ncnc1Cl + Cl: -26.4 | -25.9
- C=Cn1cncn1 + Cl -> ClCCn1cncn1: -13.3 | -3.0
- C=Cn1cncn1 + C=CC=C -> C1=CCC(n2cncn2)CC1: -40.6 | -26.2
- C=Cn1cncn1 + Br -> BrCCn1cncn1: -15.4 | -5.1
- C=Cn1cncn1 + O -> OCCn1cncn1: -9.7 | 1.6
- C=Cn1cncn1 + O -> CC(O)n1cncn1: -14.3 | -3.4